## Tautomeric equilibria (computed, gas phase, 298.15 K, ±0.5 kcal/mol)

tautomer A	tautomer B	ΔH (A to B) (kcal/mol)	ΔG (A to B) (kcal/mol)
CC(O)=CN=C(O)NCC#N	CC(=O)CNC(=O)NCC#N	-20.7	-21.9
CC(O)=CNC(O)=NCC#N	CC(=O)CNC(=O)NCC#N	-22.3	-24.1
C=C(O)CN=C(O)NCC#N	CC(=O)CNC(=O)NCC#N	-27.6	-29.2
CC(=O)CNC(O)=NCC#N	CC(=O)CNC(=O)NCC#N	-16.8	-18.1
CC(=O)CNC(O)=NC=C(O)O	CC(=O)CNC(=O)NCC(=O)O	-35.9	-37.2
CC(O)=CN=C(O)NCC(=O)O	CC(=O)CNC(=O)NCC(=O)O	-20.5	-22.4
C=C(O)CNC(O)=NC=C(O)O	CC(=O)CNC(=O)NCC(=O)O	-49.3	-50.2
CC(=O)CN=C(O)NCC(=O)O	CC(=O)CNC(=O)NCC(=O)O	-15.2	-16.4
C=C(O)CNC(O)=NCCO	CC(=O)CNC(=O)NCCO	-21.8	-23.8
CC(O)=CN=C(O)NCCO	CC(=O)CNC(=O)NCCO	-20.5	-21.4
C=C(O)CN=C(O)NCCO	CC(=O)CNC(=O)NCCO	-28.5	-29.6
CC(O)=CNC(=O)NCCO	CC(=O)CNC(=O)NCCO	-7.6	-8.4
CC(O)=CNC(=O)NCN	CC(=O)CNC(=O)NCN	-6.9	-7.4
CC(=O)CNC(O)=NCN	CC(=O)CNC(=O)NCN	-12.4	-12.1
CC(O)=CNC(O)=NCN	CC(=O)CNC(=O)NCN	-21.8	-21.7
C=C(O)CN=C(O)NCN	CC(=O)CNC(=O)NCN	-28.4	-28.7
CC(O)=CNC(=O)NO	CC(=O)CNC(=O)NO	-6.8	-8.5
C=C(O)CNC(O)=NO	CC(=O)CNC(=O)NO	-20.1	-20.8
CC(O)=CNC(O)=NO	CC(=O)CNC(=O)NO	-17.2	-18.5
CC(=O)CNC(O)=NO	CC(=O)CNC(=O)NO	-9.3	-9.0
CC(=O)CN=C(O)Nc1ccc(N)cc1	CC(=O)CNC(=O)Nc1ccc(N)cc1	-15.4	-16.6
C=C(O)CN=C(O)Nc1ccc(N)cc1	CC(=O)CNC(=O)Nc1ccc(N)cc1	-28.2	-29.6
C=C(O)CNC(=O)Nc1ccc(N)cc1	CC(=O)CNC(=O)Nc1ccc(N)cc1	-9.1	-10.3
CC(O)=CNC(=O)Nc1ccc(N)cc1	CC(=O)CNC(=O)Nc1ccc(N)cc1	-6.2	-7.3
C=C(O)N=C(O)NCO	CC(=O)NC(=O)NCO	-35.5	-36.4
CC(O)=NC(O)=NCO	CC(=O)NC(=O)NCO	-23.0	-23.9
CC(=O)NC(O)=NCO	CC(=O)NC(=O)NCO	-17.4	-17.7
C=C(O)NC(O)=NCO	CC(=O)NC(=O)NCO	-36.8	-38.0
C=C(O)N=C(O)N[N+](=O)[O-]	CC(=O)NC(=O)N[N+](=O)[O-]	-34.9	-35.6
CC(O)=NC(O)=N[N+](=O)[O-]	CC(=O)NC(=O)N[N+](=O)[O-]	-11.8	-12.5
C=C(O)NC(=O)N[N+](=O)[O-]	CC(=O)NC(=O)N[N+](=O)[O-]	-17.2	-17.7
CC(=O)N=C(O)N[N+](=O)[O-]	CC(=O)NC(=O)N[N+](=O)[O-]	-12.1	-12.2
CC(O)=NN=C(O)NC(F)(F)F	CC(=O)NNC(=O)NC(F)(F)F	-8.5	-9.3
C=C(O)NNC(=O)NC(F)(F)F	CC(=O)NNC(=O)NC(F)(F)F	-20.2	-21.0
CC(O)=NNC(O)=NC(F)(F)F	CC(=O)NNC(=O)NC(F)(F)F	-15.7	-16.2
CC(=O)NNC(O)=NC(F)(F)F	CC(=O)NNC(=O)NC(F)(F)F	-9.8	-10.0
C=C(O)NN=C(O)NN	CC(=O)NNC(=O)NN	-34.4	-34.9
CC(O)=NNC(O)=NN	CC(=O)NNC(=O)NN	-16.5	-17.9
CC(O)=NNC(=O)NN	CC(=O)NNC(=O)NN	-5.5	-6.6
C=C(O)NNC(=O)NN	CC(=O)NNC(=O)NN	-21.9	-22.2
CC(=O)NNC(O)=NS	CC(=O)NNC(=O)NS	-12.7	-13.2
C=C(O)NN=C(O)NS	CC(=O)NNC(=O)NS	-37.0	-38.1
CC(O)=NNC(O)=NS	CC(=O)NNC(=O)NS	-17.8	-19.6
C=C(O)NNC(=O)NS	CC(=O)NNC(=O)NS	-23.6	-25.0
CC(=O)NN=C(O)NS(C)(=O)=O	CC(=O)NNC(=O)NS(C)(=O)=O	-11.6	-12.0
CC(O)=NNC(O)=NS(C)(=O)=O	CC(=O)NNC(=O)NS(C)(=O)=O	-16.1	-16.5
CC(O)=NN=C(O)NS(C)(=O)=O	CC(=O)NNC(=O)NS(C)(=O)=O	-14.1	-14.2
CC(=O)NNC(O)=NS(C)(=O)=O	CC(=O)NNC(=O)NS(C)(=O)=O	-7.1	-7.1